# Tautomers (computed, gas phase, 298.15 K, from a machine-learned potential, ±0.016 eV)

tautomer A: tautomer B; ΔH (A to B) (eV); ΔG (A to B) (eV)
- S=c1cc[nH]c(=S)[nH]1: Sc1ccnc(S)n1; 0.234; 0.211
- S=C1CC=NC(=S)N1: Sc1ccnc(S)n1; -0.595; -0.585
- S=c1nc(S)cc[nH]1: Sc1ccnc(S)n1; -0.237; -0.245
- S=C1CC=NC(S)=N1: Sc1ccnc(S)n1; -1.087; -1.081
- C#CC(O)=C(O)CO: C#CC(O)C(O)C=O; -0.113; -0.100
- C#CC(=O)C(O)CO: C#CC(O)C(O)C=O; 0.117; 0.129
- C#CC(O)C(=O)CO: C#CC(O)C(O)C=O; 0.047; 0.078
- C#CC(O)C(O)=CO: C#CC(O)C(O)C=O; -0.311; -0.290
- O=COC1=CSCC1=S: O=COc1cscc1S; -0.437; -0.422
- CC(=O)OC=C(N)O: CC(=O)OCC(N)=O; -1.093; -1.098
- CC(=O)OCC(=N)O: CC(=O)OCC(N)=O; -0.506; -0.527
- C=C(O)OCC(N)=O: CC(=O)OCC(N)=O; -1.113; -1.168
- C=C(O)OCC(=N)O: CC(=O)OCC(N)=O; -1.630; -1.677